Heats of reaction (computed, gas phase, 298.15 K, from a machine-learned potential, ±0.6 kcal/mol)

reaction	reaction enthalpy (kcal/mol)	Gibbs energy of reaction (kcal/mol)
CCN1CCC(S)C1 + chlorine, ClCl = CCN1CCC(S)C1Cl + hydrogen chloride, Cl	-37.3	-36.9
CCN1CCC(S)C1 + chlorine, ClCl = CC(Cl)N1CCC(S)C1 + hydrogen chloride, Cl	-36.4	-35.6
CCN1CCC(S)C1 + methane, C = ethane, CC + CN1CCC(S)C1	4.1	3.2
CCN1CCC(SC)C1 + chlorine, ClCl = CCN1CC(SC)CC1Cl + hydrogen chloride, Cl	-36.9	-36.4
CCN1CCC(SC)C1 + methane, C = ethane, CC + CSC1CCN(C)C1	4.0	3.1
CCN1CCC(SC)C1 + hydrogen peroxide, OO = CCN1CCC(S(C)=O)C1 + water, O	-53.2	-51.6
CCN1CCC(SC)C1 + chlorine, ClCl = CCN1CC(Cl)C(SC)C1 + hydrogen chloride, Cl	-29.8	-29.3
CCN1CCCC1 + chlorine, ClCl = CCN1CCC(Cl)C1 + hydrogen chloride, Cl	-30.5	-30.0
CCN1CCCC1 + methane, C = ethane, CC + CN1CCCC1	3.9	3.2
CCN1CCCC1 + chlorine, ClCl = CCN1CCCC1Cl + hydrogen chloride, Cl	-37.4	-37.0
CN(C)C1CCN(F)C1 + chlorine, ClCl = CN(CCl)C1CCN(F)C1 + hydrogen chloride, Cl	-33.6	-33.2
CN(C)C1CCN(F)C1 + chlorine, ClCl = CN(C)C1CN(F)CC1Cl + hydrogen chloride, Cl	-27.3	-26.7
CN(C)C1CCN(O)C1 + chlorine, ClCl = CN(C)C1CCN(O)C1Cl + hydrogen chloride, Cl	-32.9	-31.8
CN(C)C1CCN(O)C1 + chlorine, ClCl = CN(C)C1(Cl)CCN(O)C1 + hydrogen chloride, Cl	-35.3	-34.6
CN(C)N1CCC(N)C1 + chlorine, ClCl = CN(C)N1CCC(N)(Cl)C1 + hydrogen chloride, Cl	-35.4	-34.4
CN(C)N1CCC(N)C1 + chlorine, ClCl = CN(C)N1CC(N)CC1Cl + hydrogen chloride, Cl	-35.2	-34.9
CN(C)N1CCC(O)C1 + chlorine, ClCl = CN(C)N1CCC(O)C1Cl + hydrogen chloride, Cl	-35.9	-35.8
CN(C)N1CCC(O)C1 = CN(C)N1C=CCC1 + water, O	7.2	-4.3
CN(C)N1CCC(O)C1 + chlorine, ClCl = CN(C)N1CCC(O)(Cl)C1 + hydrogen chloride, Cl	-32.6	-31.9
CN(C)N1CCC(O)C1 = CN(C)N1CC=CC1 + water, O	12.0	0.4
CN(C)N1CCC(O)C1 = CN(C)N1CCC(=O)C1 + hydrogen, [H][H]	14.0	5.1
CN1CCC(Br)C1 + chlorine, ClCl = ClCN1CCC(Br)C1 + hydrogen chloride, Cl	-33.2	-32.5
CN1CCC(Br)C1 + chlorine, ClCl = CN1CC(Cl)C(Br)C1 + hydrogen chloride, Cl	-28.6	-27.9
CN1CCC(Br)C1 = CN1CC=CC1 + hydrogen bromide, Br	17.4	6.8
CN1CCC(Br)C1 + hydrogen chloride, Cl = CN1CCC(Cl)C1 + hydrogen bromide, Br	1.8	1.7
CN1CCC(Br)C1 = CN1C=CCC1 + hydrogen bromide, Br	13.0	2.4
CN1CCC(Br)C1 + ammonia, N = CN1CCC(N)C1 + hydrogen bromide, Br	4.0	4.7
CN1CCC(C(=O)O)C1 + methylamine, CN = CNC(=O)C1CCN(C)C1 + water, O	-7.7	-7.6
CN1CCC(C(=O)O)C1 + chlorine, ClCl = CN1CCC(Cl)(C(=O)O)C1 + hydrogen chloride, Cl	-26.9	-26.1
CN1CCC(C(=O)O)C1 + methanol, CO = COC(=O)C1CCN(C)C1 + water, O	-4.1	-3.6
CN1CCC(C(=O)O)C1 = CN1CCCC1 + carbon dioxide, O=C=O	-4.5	-16.0
CN1CCC(C(=O)O)C1 + chlorine, ClCl = CN1CC(Cl)C(C(=O)O)C1 + hydrogen chloride, Cl	-28.3	-27.8
CN1CCC(C(=O)O)C1 + methane, C = CC1CCN(C)C1 + formic acid, O=CO	10.3	7.6
CN1CCC(C(N)=O)C1 + chlorine, ClCl = CN1CC(C(N)=O)CC1Cl + hydrogen chloride, Cl	-35.4	-34.9
CN1CCC(C(N)=O)C1 + methane, C = CC1CCN(C)C1 + formamide, NC=O	10.8	8.1
CN1CCC(C(N)=O)C1 + chlorine, ClCl = CN1CCC(Cl)(C(N)=O)C1 + hydrogen chloride, Cl	-28.2	-27.6
CN1CCC(C(N)=O)C1 + water, O = CN1CCC(C(=O)O)C1 + ammonia, N	2.1	2.7
CN1CCC(C=O)C1 + hydrogen cyanide, C#N = CN1CCC(C(O)C#N)C1	-17.5	-5.3
CN1CCC(C=O)C1 + water, O = CN1CCC(C(O)O)C1	-9.5	2.7
CN1CCC(C=O)C1 + chlorine, ClCl = CN1CCC(Cl)(C=O)C1 + hydrogen chloride, Cl	-29.9	-29.2
CN1CCC(C=O)C1 + hydroxylamine, NO = CN1CCC(C=NO)C1 + water, O	-12.9	-11.3
CN1CCC(C=O)C1 + methylamine, CN = CN=CC1CCN(C)C1 + water, O	-4.9	-3.4
CN1CCC(C=O)C1 + methane, C = formaldehyde, C=O + CC1CCN(C)C1	10.7	9.9
CN1CCC(C=O)C1 + hydrogen peroxide, OO = CN1CCC(C(=O)O)C1 + water, O	-89.2	-86.8
CN1CCC(C=O)C1 + methanol, CO = COC(O)C1CCN(C)C1	-15.5	-1.6
CN1CCC(CN)C1 + chlorine, ClCl = CN1CC(CN)CC1Cl + hydrogen chloride, Cl	-37.8	-37.6
CN1CCC(CN)C1 + chlorine, ClCl = CN1CCC(C(N)Cl)C1 + hydrogen chloride, Cl	-37.4	-36.7
CN1CCC(CN)C1 + methane, C = CC1CCN(C)C1 + methylamine, CN	4.8	2.5